Conformers of N#Cc1ccc(NC(=O)NC(F)(F)F)cc1 (computed, gas phase, atoms numbered as in the SMILES, hydrogens last, ±0.1 kcal/mol):

conformer,shape,ΔE (kcal/mol)
1,C5-C6-N7-C8 -175°; C6-N7-C8-O9 4°; N7-C8-N10-C11 35°; C8-N10-C11-F12 171°,0.00
2,C5-C6-N7-C8 -11°; C6-N7-C8-O9 -3°; N7-C8-N10-C11 -175°; C8-N10-C11-F12 58°,2.46
3,C5-C6-N7-C8 -46°; C6-N7-C8-O9 179°; N7-C8-N10-C11 -171°; C8-N10-C11-F12 176°,3.57
4,C5-C6-N7-C8 20°; C6-N7-C8-O9 -143°; N7-C8-N10-C11 54°; C8-N10-C11-F12 43°,6.42